Computed bond strengths (gas phase, 298.15 K, some bonds left out, ±0.5 kcal/mol)

**CC(C)NCn1c(NN)ccc1C(O)c1ncncn1**

bond	radicals formed	bond dissociation enthalpy (kcal/mol)
N-N	CC(C)NCn1c([NH])ccc1C(O)c1ncncn1 + [NH2] (amino radical)	40.3
C-N	[CH2]NC(C)C + NNC1=CC=C(C(O)c2ncncn2)[N]1	59.3
C-H	CC(C)NCn1c(NN)ccc1[C](O)c1ncncn1 + [H] (hydrogen atom)	67.4
N-H	CC(C)NCn1c([N]N)ccc1C(O)c1ncncn1 + [H] (hydrogen atom)	70.4
C-O	CC(C)NCn1c([CH]c2ncncn2)ccc1NN + [OH] (hydroxyl radical)	70.5
C-N	CC(C)[NH] + [CH2]n1c(NN)ccc1C(O)c1ncncn1	80.4
N-H	CC(C)NCn1c(N[NH])ccc1C(O)c1ncncn1 + [H] (hydrogen atom)	82.1
C-C	[CH3] (methyl radical) + C[CH]NCn1c(NN)ccc1C(O)c1ncncn1	83.6
C-N	C[CH]C (isopropyl radical) + [NH]Cn1c(NN)ccc1C(O)c1ncncn1	83.9
C-C	CC(C)NCn1c([CH]O)ccc1NN + [c]1ncncn1	86.7
C-C	CC(C)NCn1[c]ccc1NN + O[CH]c1ncncn1	87.8
C-N	CC(C)NCn1[c]ccc1C(O)c1ncncn1 + [NH]N	88.7
C-H	CC(C)N[CH]n1c(NN)ccc1C(O)c1ncncn1 + [H] (hydrogen atom)	90.6
C-H	C[C](C)NCn1c(NN)ccc1C(O)c1ncncn1 + [H] (hydrogen atom)	91.9
N-H	CC(C)[N]Cn1c(NN)ccc1C(O)c1ncncn1 + [H] (hydrogen atom)	97.2
C-H	[CH2]C(C)NCn1c(NN)ccc1C(O)c1ncncn1 + [H] (hydrogen atom)	102.3
O-H	CC(C)NCn1c(NN)ccc1C([O])c1ncncn1 + [H] (hydrogen atom)	105.2
C-H	CC(C)NCn1c(NN)ccc1C(O)c1n[c]ncn1 + [H] (hydrogen atom)	108.3
C-H	CC(C)NCn1c(C(O)c2ncncn2)[c]cc1NN + [H] (hydrogen atom)	118.8
C-H	CC(C)NCn1c(NN)[c]cc1C(O)c1ncncn1 + [H] (hydrogen atom)	119.4

**CC(C)NCn1cc(N)nn1**

bond	radicals formed	bond dissociation enthalpy (kcal/mol)
C-N	[CH2]NC(C)C + NC1=C[N]N=N1	74.1
C-N	CC(C)[NH] + [CH2]n1cc(N)nn1	80.8
C-C	[CH3] (methyl radical) + C[CH]NCn1cc(N)nn1	84.6
C-N	C[CH]C (isopropyl radical) + [NH]Cn1cc(N)nn1	85.9
N-H	CC(C)NCn1cc([NH])nn1 + [H] (hydrogen atom)	89.3
C-H	CC(C)N[CH]n1cc(N)nn1 + [H] (hydrogen atom)	89.5
C-H	C[C](C)NCn1cc(N)nn1 + [H] (hydrogen atom)	92.5
N-H	CC(C)[N]Cn1cc(N)nn1 + [H] (hydrogen atom)	98.1
C-H	[CH2]C(C)NCn1cc(N)nn1 + [H] (hydrogen atom)	101.6
C-N	CC(C)NCn1c[c]nn1 + [NH2] (amino radical)	109.8
C-H	CC(C)NCn1[c]c(N)nn1 + [H] (hydrogen atom)	114.6

**CC(C)NNC(C)Oc1ncn[nH]1**

bond	radicals formed	bond dissociation enthalpy (kcal/mol)
C-N	C[CH]C (isopropyl radical) + CC(N[NH])Oc1ncn[nH]1	68.3
N-N	CC(C)[NH] + CC([NH])Oc1ncn[nH]1	69.1
C-O	C[CH]NNC(C)C + [O]c1ncn[nH]1	69.2
C-N	CC(C)N[NH] + C[CH]Oc1ncn[nH]1	73.0
N-H	CC(C)[N]NC(C)Oc1ncn[nH]1 + [H] (hydrogen atom)	81.7
N-H	CC(C)N[N]C(C)Oc1ncn[nH]1 + [H] (hydrogen atom)	83.3
C-C	[CH3] (methyl radical) + C[CH]NNC(C)Oc1ncn[nH]1	84.6
C-H	C[C](C)NNC(C)Oc1ncn[nH]1 + [H] (hydrogen atom)	92.8
C-C	CC(C)NN[CH]Oc1ncn[nH]1 + [CH3] (methyl radical)	95.2
N-H	CC(C)NNC(C)OC1=NC=N[N]1 + [H] (hydrogen atom)	99.4
C-H	C[C](NNC(C)C)Oc1ncn[nH]1 + [H] (hydrogen atom)	99.6
C-H	[CH2]C(C)NNC(C)Oc1ncn[nH]1 + [H] (hydrogen atom)	102.5
C-H	[CH2]C(NNC(C)C)Oc1ncn[nH]1 + [H] (hydrogen atom)	103.7
C-O	CC(C)NNC(C)[O] + [c]1ncn[nH]1	114.4
C-H	CC(C)NNC(C)Oc1n[c]n[nH]1 + [H] (hydrogen atom)	118.3

**CC(C)Nc1cc[nH]c1**

bond	radicals formed	bond dissociation enthalpy (kcal/mol)
C-N	C[CH]C (isopropyl radical) + [NH]c1cc[nH]c1	67.9
C-C	[CH3] (methyl radical) + C[CH]Nc1cc[nH]c1	81.4
N-H	CC(C)NC1=C[N]C=C1 + [H] (hydrogen atom)	82.4
N-H	CC(C)[N]c1cc[nH]c1 + [H] (hydrogen atom)	82.9
C-H	C[C](C)Nc1cc[nH]c1 + [H] (hydrogen atom)	91.7
C-H	[CH2]C(C)Nc1cc[nH]c1 + [H] (hydrogen atom)	101.7
C-N	CC(C)[NH] + [c]1cc[nH]c1	102.9
C-H	CC(C)Nc1[c][nH]cc1 + [H] (hydrogen atom)	111.1
C-H	CC(C)Nc1c[c][nH]c1 + [H] (hydrogen atom)	119.4
C-H	CC(C)Nc1[c]c[nH]c1 + [H] (hydrogen atom)	119.7

**CC(C)Nc1cnns1**

bond	radicals formed	bond dissociation enthalpy (kcal/mol)
C-N	C[CH]C (isopropyl radical) + [NH]c1cnns1	72.7
C-C	[CH3] (methyl radical) + C[CH]Nc1cnns1	82.4
N-H	CC(C)[N]c1cnns1 + [H] (hydrogen atom)	85.1
C-H	C[C](C)Nc1cnns1 + [H] (hydrogen atom)	93.3
C-H	[CH2]C(C)Nc1cnns1 + [H] (hydrogen atom)	102.3
C-N	CC(C)[NH] + [c]1cnns1	105.9
C-H	CC(C)Nc1[c]nns1 + [H] (hydrogen atom)	116.4

**CC(C)Nc1ncon1**

bond	radicals formed	bond dissociation enthalpy (kcal/mol)
C-N	C[CH]C (isopropyl radical) + [NH]c1ncon1	82.3
C-C	[CH3] (methyl radical) + C[CH]Nc1ncon1	83.7
C-H	C[C](C)Nc1ncon1 + [H] (hydrogen atom)	93.8
N-H	CC(C)[N]c1ncon1 + [H] (hydrogen atom)	95.9
C-H	[CH2]C(C)Nc1ncon1 + [H] (hydrogen atom)	102.7
C-N	CC(C)[NH] + [c]1ncon1	113.6
C-H	CC(C)Nc1n[c]on1 + [H] (hydrogen atom)	118.2

**CC(C)Nc1nn[nH]n1**

bond	radicals formed	bond dissociation enthalpy (kcal/mol)
C-N	C[CH]C (isopropyl radical) + [NH]c1nn[nH]n1	80.3
C-C	[CH3] (methyl radical) + C[CH]Nc1nn[nH]n1	83.4
N-H	CC(C)NC1=N[N]N=N1 + [H] (hydrogen atom)	92.2
C-H	C[C](C)Nc1nn[nH]n1 + [H] (hydrogen atom)	93.8
N-H	CC(C)[N]c1nn[nH]n1 + [H] (hydrogen atom)	94.3
C-H	[CH2]C(C)Nc1nn[nH]n1 + [H] (hydrogen atom)	102.6
C-N	CC(C)[NH] + [c]1nn[nH]n1	113.9

**CC(C)Nc1nncc2sccc12**

bond	radicals formed	bond dissociation enthalpy (kcal/mol)
C-N	C[CH]C (isopropyl radical) + [NH]c1nncc2sccc12	77.6
C-C	[CH3] (methyl radical) + C[CH]Nc1nncc2sccc12	83.1
N-H	CC(C)[N]c1nncc2sccc12 + [H] (hydrogen atom)	92.6
C-H	C[C](C)Nc1nncc2sccc12 + [H] (hydrogen atom)	94.7
C-N	CC(C)[NH] + [c]1nncc2sccc12	103.4
C-H	CC(C)Nc1nn[c]c2sccc12 + [H] (hydrogen atom)	108.8
C-H	CC(C)Nc1nncc2sc[c]c12 + [H] (hydrogen atom)	115.5
C-H	CC(C)Nc1nncc2s[c]cc12 + [H] (hydrogen atom)	117.4